Conformers, computed (isolated molecules, atoms numbered as in the SMILES, hydrogens last, ±0.4 kJ/mol)

S/C=N/Cc1cccs1

{"conformer": "1", "shape": "H10-S1-C2-N3 0°; C2-N3-C4-C5 -117°; N3-C4-C5-C6 132°", "relative_energy_kj_per_mol": 0.00}
{"conformer": "2", "shape": "H10-S1-C2-N3 -1°; C2-N3-C4-C5 -117°; N3-C4-C5-C6 -62°", "relative_energy_kj_per_mol": 2.80}
{"conformer": "3", "shape": "H10-S1-C2-N3 -179°; C2-N3-C4-C5 -114°; N3-C4-C5-C6 -124°", "relative_energy_kj_per_mol": 4.24}
{"conformer": "4", "shape": "H10-S1-C2-N3 -180°; C2-N3-C4-C5 -122°; N3-C4-C5-C6 -20°", "relative_energy_kj_per_mol": 5.32}

CCOc1nnccc1C(F)F

{"conformer": "1", "shape": "C1-C2-O3-C4 -179°; C2-O3-C4-N5 -1°; C8-C9-C10-F11 103°", "relative_energy_kj_per_mol": 0.00}
{"conformer": "2", "shape": "C1-C2-O3-C4 -81°; C2-O3-C4-N5 0°; C8-C9-C10-F11 -104°", "relative_energy_kj_per_mol": 1.77}
{"conformer": "3", "shape": "C1-C2-O3-C4 -179°; C2-O3-C4-N5 0°; C8-C9-C10-F11 -120°", "relative_energy_kj_per_mol": 8.86}
{"conformer": "4", "shape": "C1-C2-O3-C4 -80°; C2-O3-C4-N5 -2°; C8-C9-C10-F11 -120°", "relative_energy_kj_per_mol": 10.80}

ON1CCN(Cl)CC1

{"conformer": "1", "shape": "H9-O1-N2-C3 -122°; O1 on N2 equatorial; Cl6 on N5 equatorial", "relative_energy_kj_per_mol": 0.00}
{"conformer": "2", "shape": "H9-O1-N2-C3 122°; O1 on N2 axial; Cl6 on N5 equatorial", "relative_energy_kj_per_mol": 2.54}
{"conformer": "3", "shape": "H9-O1-N2-C3 -120°; O1 on N2 axial; Cl6 on N5 axial", "relative_energy_kj_per_mol": 8.16}
{"conformer": "4", "shape": "H9-O1-N2-C3 -60°; O1 on N2 equatorial; Cl6 on N5 axial", "relative_energy_kj_per_mol": 13.16}

C#C[C@H](C[N+](=O)[O-])C(=O)NCN

{"conformer": "1", "shape": "C2-C3-C4-N5 66°; C3-C4-N5-O6 -139°; C2-C3-C8-O9 167°; C3-C8-N10-C11 -179°; C8-N10-C11-N12 -69°", "relative_energy_kj_per_mol": 0.00}
{"conformer": "2", "shape": "C2-C3-C4-N5 66°; C3-C4-N5-O6 -140°; C2-C3-C8-O9 171°; C3-C8-N10-C11 -177°; C8-N10-C11-N12 69°", "relative_energy_kj_per_mol": 0.04}
{"conformer": "3", "shape": "C2-C3-C4-N5 -59°; C3-C4-N5-O6 -25°; C2-C3-C8-O9 174°; C3-C8-N10-C11 178°; C8-N10-C11-N12 154°", "relative_energy_kj_per_mol": 6.16}
{"conformer": "4", "shape": "C2-C3-C4-N5 173°; C3-C4-N5-O6 170°; C2-C3-C8-O9 94°; C3-C8-N10-C11 -14°; C8-N10-C11-N12 -79°", "relative_energy_kj_per_mol": 13.00}

CS(=O)(=O)[C@H]1COC(=O)[C@@H]1c1ccc(C#N)cc1

{"conformer": "1", "shape": "C1-S2-C5-C6 164°; C8-C10-C11-C12 -50°", "relative_energy_kj_per_mol": 0.00}
{"conformer": "2", "shape": "C1-S2-C5-C6 -60°; C8-C10-C11-C12 -15°", "relative_energy_kj_per_mol": 4.45}
{"conformer": "3", "shape": "C1-S2-C5-C6 62°; C8-C10-C11-C12 -41°", "relative_energy_kj_per_mol": 6.40}
{"conformer": "4", "shape": "C1-S2-C5-C6 -58°; C8-C10-C11-C12 -102°", "relative_energy_kj_per_mol": 8.89}
{"conformer": "5", "shape": "C1-S2-C5-C6 67°; C8-C10-C11-C12 -9°", "relative_energy_kj_per_mol": 9.64}

N#CCCC(=O)CCCl

{"conformer": "1", "shape": "C2-C3-C4-C5 -180°; C3-C4-C5-O6 0°; C4-C5-C7-C8 121°; C5-C7-C8-Cl9 -65°", "relative_energy_kj_per_mol": 0.00}
{"conformer": "2", "shape": "C2-C3-C4-C5 180°; C3-C4-C5-O6 0°; C4-C5-C7-C8 -179°; C5-C7-C8-Cl9 -180°", "relative_energy_kj_per_mol": 0.45}
{"conformer": "3", "shape": "C2-C3-C4-C5 -71°; C3-C4-C5-O6 -13°; C4-C5-C7-C8 151°; C5-C7-C8-Cl9 -71°", "relative_energy_kj_per_mol": 1.71}
{"conformer": "4", "shape": "C2-C3-C4-C5 178°; C3-C4-C5-O6 2°; C4-C5-C7-C8 -42°; C5-C7-C8-Cl9 -59°", "relative_energy_kj_per_mol": 4.28}
{"conformer": "5", "shape": "C2-C3-C4-C5 -71°; C3-C4-C5-O6 -5°; C4-C5-C7-C8 -116°; C5-C7-C8-Cl9 66°", "relative_energy_kj_per_mol": 5.42}